**Computed bonds broken and formed (isolated molecules, 298.15 K, bond dissociation enthalpies in kcal/mol, ±0.5 kcal/mol)**

OCCC(O)CC1CC1 + hydrogen peroxide, OO → OCCC(O)(O)CC1CC1 + water, O; broken C-H in OCCC(O)CC1CC1 93.3, O-O in hydrogen peroxide, OO 50.1; formed C-O in OCCC(O)(O)CC1CC1 100.1, H-O in water, O 118.6; ΔH 143.4 - 218.7 = -75.3 kcal/mol